Bond dissociation enthalpy by substituent (calculated, isolated molecules, 298.15 K, machine-learned potential, ±2 kJ/mol)

substituent	molecule	product	bond dissociation enthalpy (kJ/mol)
4-pyridyl	NCC(Cc1ccncc1)[N+](=O)[O-]	NCC([CH]c1ccncc1)[N+](=O)[O-] + [H]	379
methylthio	CSCC(CN)[N+](=O)[O-]	CS[CH]C(CN)[N+](=O)[O-] + [H]	384
cyclopropyl	NCC(CC1CC1)[N+](=O)[O-]	NCC([CH]C1CC1)[N+](=O)[O-] + [H]	402
chloromethyl	NCC(CCCl)[N+](=O)[O-]	NCC([CH]CCl)[N+](=O)[O-] + [H]	416
H	CC(CN)[N+](=O)[O-]	[CH2]C(CN)[N+](=O)[O-] + [H]	430

substituent	molecule	product	bond dissociation enthalpy (kJ/mol)
formyl	N#Cc1ccc(CSCC=O)cc1	N#Cc1ccc(CS[CH]C=O)cc1 + [H]	354
4-pyridyl	N#Cc1ccc(CSCc2ccncc2)cc1	N#Cc1ccc(CS[CH]c2ccncc2)cc1 + [H]	358
4-methylphenyl	Cc1ccc(CSCc2ccc(C#N)cc2)cc1	Cc1ccc([CH]SCc2ccc(C#N)cc2)cc1 + [H]	361
chloromethyl	N#Cc1ccc(CSCCCl)cc1	N#Cc1ccc(CS[CH]CCl)cc1 + [H]	387
H	CSCc1ccc(C#N)cc1	[CH2]SCc1ccc(C#N)cc1 + [H]	396

substituent	molecule	product	bond dissociation enthalpy (kJ/mol)
tert-butyl	CC(C)(C)CNCC=O	CC(C)(C)C[NH] + [CH2]C=O	313
amino	NCNCC=O	[NH]CN + [CH2]C=O	316
methyl	CCNCC=O	CC[NH] + [CH2]C=O	316
cyclopropyl	O=CCNCC1CC1	[CH2]C=O + [NH]CC1CC1	318
bromo	O=CCNCBr	[CH2]C=O + [NH]CBr	338